Bond dissociation enthalpies, computed (isolated molecules, 298.15 K, some bonds left out, ±0.02 eV):

**CC(=O)NC1COC(C(=O)O)C1**

| bond | radicals formed | bond dissociation enthalpy (eV) |
| --- | --- | --- |
| C-O | CC(=O)NC1COC([C]=O)C1 + hydroxyl radical, [OH] | 4.806 |
| N-H | CC(=O)[N]C1COC(C(=O)O)C1 + hydrogen atom, [H] | 4.674 |
| C-H | CC(=O)NC1[CH]C(C(=O)O)OC1 + hydrogen atom, [H] | 4.375 |
| C-H | [CH2]C(=O)NC1COC(C(=O)O)C1 + hydrogen atom, [H] | 4.316 |
| C-N | acetyl radical, C[C]=O + [NH]C1COC(C(=O)O)C1 | 4.265 |
| C-N | CC([NH])=O + O=C(O)C1C[CH]CO1 | 4.199 |
| C-H | CC(=O)N[C]1COC(C(=O)O)C1 + hydrogen atom, [H] | 4.154 |
| C-H | CC(=O)NC1[CH]OC(C(=O)O)C1 + hydrogen atom, [H] | 4.140 |
| C-C | methyl radical, [CH3] + O=[C]NC1COC(C(=O)O)C1 | 3.894 |
| C-C | CC(=O)NC1C[CH]OC1 + O=[C]O | 3.827 |
| C-H | CC(=O)NC1CO[C](C(=O)O)C1 + hydrogen atom, [H] | 3.776 |

**O=[N+]([O-])C1Cc2nocc2CC1C(F)(F)F**

| bond | radicals formed | bond dissociation enthalpy (eV) |
| --- | --- | --- |
| C-F | O=[N+]([O-])C1Cc2nocc2CC1[C](F)F + fluorine atom, [F] | 5.476 |
| C-H | O=[N+]([O-])C1Cc2no[c]c2CC1C(F)(F)F + hydrogen atom, [H] | 5.149 |
| C-H | O=[N+]([O-])C1Cc2nocc2C[C]1C(F)(F)F + hydrogen atom, [H] | 4.264 |
| C-C | O=[N+]([O-])C1[CH]Cc2conc2C1 + F[C](F)F | 4.174 |
| C-H | O=[N+]([O-])[C]1Cc2nocc2CC1C(F)(F)F + hydrogen atom, [H] | 4.104 |
| C-H | O=[N+]([O-])C1[CH]c2nocc2CC1C(F)(F)F + hydrogen atom, [H] | 3.952 |
| C-H | O=[N+]([O-])C1Cc2nocc2[CH]C1C(F)(F)F + hydrogen atom, [H] | 3.836 |

**C=Cc1cc(C(C)=O)ccc1C(F)(F)F**

| bond | radicals formed | bond dissociation enthalpy (eV) |
| --- | --- | --- |
| C-F | C=Cc1cc(C(C)=O)ccc1[C](F)F + fluorine atom, [F] | 5.109 |
| C-C | vinyl radical, [CH]=C + CC(=O)c1c[c]c(C(F)(F)F)cc1 | 5.017 |
| C-H | C=Cc1cc(C(C)=O)c[c]c1C(F)(F)F + hydrogen atom, [H] | 4.941 |
| C-H | C=Cc1cc(C(C)=O)[c]cc1C(F)(F)F + hydrogen atom, [H] | 4.890 |
| C-H | [CH]=Cc1cc(C(C)=O)ccc1C(F)(F)F + hydrogen atom, [H] | 4.871 |
| C-H | C=Cc1[c]c(C(C)=O)ccc1C(F)(F)F + hydrogen atom, [H] | 4.844 |
| C-C | C=Cc1[c]ccc(C(C)=O)c1 + F[C](F)F | 4.666 |
| C-H | C=[C]c1cc(C(C)=O)ccc1C(F)(F)F + hydrogen atom, [H] | 4.435 |
| C-C | C=Cc1c[c]ccc1C(F)(F)F + acetyl radical, C[C]=O | 4.223 |
| C-H | [CH2]C(=O)c1ccc(C(F)(F)F)c(C=C)c1 + hydrogen atom, [H] | 4.187 |
| C-C | C=Cc1cc([C]=O)ccc1C(F)(F)F + methyl radical, [CH3] | 3.714 |

**CONc1ccncn1**

| bond | radicals formed | bond dissociation enthalpy (eV) |
| --- | --- | --- |
| C-H | CONc1[c]cncn1 + hydrogen atom, [H] | 4.997 |
| C-H | CONc1ccn[c]n1 + hydrogen atom, [H] | 4.712 |
| C-H | CONc1c[c]ncn1 + hydrogen atom, [H] | 4.654 |
| C-H | [CH2]ONc1ccncn1 + hydrogen atom, [H] | 4.252 |
| C-N | CO[NH] + [c]1ccncn1 | 3.696 |
| N-H | CO[N]c1ccncn1 + hydrogen atom, [H] | 3.540 |
| C-O | methyl radical, [CH3] + [O]Nc1ccncn1 | 2.313 |
| N-O | methoxy radical, C[O] + [NH]c1ccncn1 | 2.181 |

**C=Cc1ccc(C=C)[nH]1**

| bond | radicals formed | bond dissociation enthalpy (eV) |
| --- | --- | --- |
| C-C | vinyl radical, [CH]=C + C=Cc1cc[c][nH]1 | 5.438 |
| C-H | C=Cc1[c]cc(C=C)[nH]1 + hydrogen atom, [H] | 5.185 |
| C-H | [CH]=Cc1ccc(C=C)[nH]1 + hydrogen atom, [H] | 4.809 |
| C-H | C=[C]c1ccc(C=C)[nH]1 + hydrogen atom, [H] | 4.438 |
| N-H | C=CC1=CC=C(C=C)[N]1 + hydrogen atom, [H] | 3.691 |

**CC(C)(C)c1ccncc1N**

| bond | radicals formed | bond dissociation enthalpy (eV) |
| --- | --- | --- |
| C-H | CC(C)(C)c1[c]cncc1N + hydrogen atom, [H] | 4.804 |
| C-H | CC(C)(C)c1c[c]ncc1N + hydrogen atom, [H] | 4.703 |
| C-H | CC(C)(C)c1ccn[c]c1N + hydrogen atom, [H] | 4.606 |
| C-H | [CH2]C(C)(C)c1ccncc1N + hydrogen atom, [H] | 4.352 |
| C-N | CC(C)(C)c1[c]cncc1 + amino radical, [NH2] | 4.316 |
| C-C | tert-butyl radical, C[C](C)C + Nc1[c]ccnc1 | 4.148 |
| N-H | CC(C)(C)c1ccncc1[NH] + hydrogen atom, [H] | 3.820 |
| C-C | methyl radical, [CH3] + C[C](C)c1ccncc1N | 3.268 |

**FC(F)(F)c1cccnc1Br**

| bond | radicals formed | bond dissociation enthalpy (eV) |
| --- | --- | --- |
| C-F | fluorine atom, [F] + F[C](F)c1cccnc1Br | 5.172 |
| C-H | FC(F)(F)c1c[c]cnc1Br + hydrogen atom, [H] | 4.973 |
| C-H | FC(F)(F)c1[c]ccnc1Br + hydrogen atom, [H] | 4.930 |
| C-H | FC(F)(F)c1cc[c]nc1Br + hydrogen atom, [H] | 4.715 |
| C-C | F[C](F)F + Brc1[c]cccn1 | 4.659 |
| C-Br | FC(F)(F)c1[c]nccc1 + bromine atom, [Br] | 3.248 |